## Conformers (calculated, isolated molecules, atoms numbered as in the SMILES, hydrogens last, from a machine-learned potential, ±0.4 kJ/mol)

### O[C@H]([C@H]1C[C@@H]2N[C@@H]3SCC[C@H]3[C@H]2CN1)N1CCNC1

conformer	shape	relative energy (kJ/mol)
1	H20-O1-C2-C3 -57°; O1-C2-C3-C4 58°; O1-C2-N15-C16 54°	0.00
2	H20-O1-C2-C3 46°; O1-C2-C3-C4 55°; O1-C2-N15-C16 59°; C2 on C3 axial; N6 on C5 equatorial; C11 on C12 equatorial	0.28
3	H20-O1-C2-C3 -169°; O1-C2-C3-C4 59°; O1-C2-N15-C16 -69°; C2 on C3 axial; N6 on C5 equatorial; C11 on C12 equatorial	2.37
4	H20-O1-C2-C3 -77°; O1-C2-C3-C4 57°; O1-C2-N15-C16 55°; C2 on C3 axial; N6 on C5 equatorial; C11 on C12 equatorial	2.92
5	H20-O1-C2-C3 78°; O1-C2-C3-C4 -68°; O1-C2-N15-C16 179°	4.45

### O[C@H]([C@@H]1C[C@H]2N[C@@H]3SCC[C@H]3[C@H]2CN1)N1CCNC1

conformer	shape	relative energy (kJ/mol)
1	H20-O1-C2-C3 -32°; O1-C2-C3-C4 175°; O1-C2-N15-C16 55°; C2 on C3 equatorial; N6 on C5 axial; C11 on C12 equatorial; hydrogen bond O1-H···N14 2.11 Å	0.00
2	H20-O1-C2-C3 41°; O1-C2-C3-C4 61°; O1-C2-N15-C16 -56°; C2 on C3 equatorial; N6 on C5 axial; C11 on C12 equatorial; hydrogen bond O1-H···N14 2.24 Å	5.64
3	H20-O1-C2-C3 38°; O1-C2-C3-C4 63°; O1-C2-N15-C16 -51°; C2 on C3 equatorial; N6 on C5 axial; C11 on C12 equatorial; hydrogen bond O1-H···N14 2.19 Å	8.60
4	H20-O1-C2-C3 173°; O1-C2-C3-C4 71°; O1-C2-N15-C16 -173°; C2 on C3 equatorial; N6 on C5 axial; C11 on C12 equatorial; hydrogen bond N18-H···N14 2.20 Å	13.90
5	H20-O1-C2-C3 20°; O1-C2-C3-C4 77°; O1-C2-N15-C16 58°; C2 on C3 equatorial; N6 on C5 axial; C11 on C12 equatorial; hydrogen bond O1-H···N14 2.06 Å	15.17

### COc1ccc([C@H](Cl)CS(C)(=O)=O)cc1

conformer	shape	relative energy (kJ/mol)
1	C1-O2-C3-C4 0°; C5-C6-C7-Cl8 -127°; C6-C7-C9-S10 -67°; C7-C9-S10-C11 82°	0.00
2	C1-O2-C3-C4 0°; C5-C6-C7-Cl8 -117°; C6-C7-C9-S10 -161°; C7-C9-S10-C11 -81°	5.98
3	C1-O2-C3-C4 -179°; C5-C6-C7-Cl8 -124°; C6-C7-C9-S10 -161°; C7-C9-S10-C11 -81°	6.88
4	C1-O2-C3-C4 178°; C5-C6-C7-Cl8 56°; C6-C7-C9-S10 -65°; C7-C9-S10-C11 -163°	10.64

### CSc1cc(C(N)=O)oc1OC(C)=O

conformer	shape	relative energy (kJ/mol)
1	C1-S2-C3-C4 77°; C4-C5-C6-N7 178°; C5-C6-N7-H19 -1°; O9-C10-O11-C12 -112°; C10-O11-C12-C13 -173°	0.00
2	C1-S2-C3-C4 -76°; C4-C5-C6-N7 180°; C5-C6-N7-H19 176°; O9-C10-O11-C12 -104°; C10-O11-C12-C13 -175°	5.15
3	C1-S2-C3-C4 79°; C4-C5-C6-N7 178°; C5-C6-N7-H19 -175°; O9-C10-O11-C12 89°; C10-O11-C12-C13 175°	5.25

### CCc1cncnc1CO

conformer	shape	relative energy (kJ/mol)
1	C1-C2-C3-C4 -90°; N7-C8-C9-O10 4°; C8-C9-O10-H20 -4°; hydrogen bond O10-H···N7 1.97 Å	0.00
2	C1-C2-C3-C4 1°; N7-C8-C9-O10 0°; C8-C9-O10-H20 1°; hydrogen bond O10-H···N7 1.98 Å	1.15
3	C1-C2-C3-C4 -91°; N7-C8-C9-O10 -96°; C8-C9-O10-H20 63°	11.21
4	C1-C2-C3-C4 -81°; N7-C8-C9-O10 122°; C8-C9-O10-H20 -173°	15.63
5	C1-C2-C3-C4 -12°; N7-C8-C9-O10 -121°; C8-C9-O10-H20 177°	19.51

### O=C(O)CNB(O)O

conformer	shape	relative energy (kJ/mol)
1	O1-C2-O3-H9 0°; O1-C2-C4-N5 0°; C2-C4-N5-B6 179°; C4-N5-B6-O7 -180°; N5-B6-O7-H13 0°	0.00
2	O1-C2-O3-H9 -3°; O1-C2-C4-N5 106°; C2-C4-N5-B6 85°; C4-N5-B6-O7 -10°; N5-B6-O7-H13 -19°	8.80
3	O1-C2-O3-H9 0°; O1-C2-C4-N5 -6°; C2-C4-N5-B6 -160°; C4-N5-B6-O7 179°; N5-B6-O7-H13 -179°	8.95
4	O1-C2-O3-H9 0°; O1-C2-C4-N5 158°; C2-C4-N5-B6 -118°; C4-N5-B6-O7 178°; N5-B6-O7-H13 179°	15.60